**Calculated enthalpies of homolysis (gas phase, 298.15 K, machine-learned potential, ±0.5 kcal/mol)**

**O=C(NC(O)CO)c1ccccc1**

| bond | radicals formed | enthalpy of homolysis (kcal/mol) |
| --- | --- | --- |
| C-C | O=C(N[CH]O)c1ccccc1 + [CH2]O | 84.9 |
| C-H | O=C(N[C](O)CO)c1ccccc1 + hydrogen atom ([H]) | 93.8 |
| C-O | O=C(N[CH]CO)c1ccccc1 + hydroxyl radical ([OH]) | 96.2 |
| C-H | O=C(NC(O)[CH]O)c1ccccc1 + hydrogen atom ([H]) | 97.1 |
| C-O | [CH2]C(O)NC(=O)c1ccccc1 + hydroxyl radical ([OH]) | 98.2 |
| C-N | [NH]C(=O)c1ccccc1 + O[CH]CO | 98.4 |
| C-N | O=[C]c1ccccc1 + [NH]C(O)CO | 100.0 |
| C-C | O=[C]NC(O)CO + phenyl radical ([c]1ccccc1) | 103.4 |
| N-H | O=C([N]C(O)CO)c1ccccc1 + hydrogen atom ([H]) | 108.2 |
| O-H | [O]CC(O)NC(=O)c1ccccc1 + hydrogen atom ([H]) | 108.2 |
| O-H | [O]C(CO)NC(=O)c1ccccc1 + hydrogen atom ([H]) | 109.5 |
| C-H | O=C(NC(O)CO)c1[c]cccc1 + hydrogen atom ([H]) | 112.3 |
| C-H | O=C(NC(O)CO)c1cc[c]cc1 + hydrogen atom ([H]) | 112.9 |
| C-H | O=C(NC(O)CO)c1c[c]ccc1 + hydrogen atom ([H]) | 112.9 |

**CC(Cl)CCC(F)(F)F**

| bond | radicals formed | enthalpy of homolysis (kcal/mol) |
| --- | --- | --- |
| C-Cl | C[CH]CCC(F)(F)F + chlorine atom ([Cl]) | 85.3 |
| C-C | C[CH]Cl + [CH2]CC(F)(F)F | 88.8 |
| C-C | methyl radical ([CH3]) + FC(F)(F)CC[CH]Cl | 89.4 |
| C-C | [CH2]C(C)Cl + [CH2]C(F)(F)F | 92.9 |
| C-H | C[C](Cl)CCC(F)(F)F + hydrogen atom ([H]) | 96.7 |
| C-H | CC(Cl)[CH]CC(F)(F)F + hydrogen atom ([H]) | 99.3 |
| C-C | [CH2]CC(C)Cl + F[C](F)F | 101.6 |
| C-H | [CH2]C(Cl)CCC(F)(F)F + hydrogen atom ([H]) | 101.8 |
| C-H | CC(Cl)C[CH]C(F)(F)F + hydrogen atom ([H]) | 102.4 |
| C-F | CC(Cl)CC[C](F)F + fluorine atom ([F]) | 127.6 |

**C#CC1CC(C)CO1**

| bond | radicals formed | enthalpy of homolysis (kcal/mol) |
| --- | --- | --- |
| C-H | C#C[C]1CC(C)CO1 + hydrogen atom ([H]) | 82.1 |
| C-C | C#CC1C[CH]CO1 + methyl radical ([CH3]) | 87.8 |
| C-H | C#CC1CC(C)[CH]O1 + hydrogen atom ([H]) | 94.1 |
| C-H | C#CC1C[C](C)CO1 + hydrogen atom ([H]) | 96.3 |
| C-H | C#CC1[CH]C(C)CO1 + hydrogen atom ([H]) | 99.9 |
| C-H | C#CC1CC([CH2])CO1 + hydrogen atom ([H]) | 101.4 |
| C-C | [C]#C + CC1C[CH]OC1 | 117.7 |
| C-H | [C]#CC1CC(C)CO1 + hydrogen atom ([H]) | 132.6 |

**CC#CC=CC=CCC#N**

| bond | radicals formed | enthalpy of homolysis (kcal/mol) |
| --- | --- | --- |
| C-H | CC#CC=CC=C[CH]C#N + hydrogen atom ([H]) | 75.0 |
| C-H | [CH2]C#CC=CC=CCC#N + hydrogen atom ([H]) | 86.4 |
| C-C | [CH]=CC=CC#CC + [CH2]C#N | 95.0 |
| C-C | [CH2]C=CC=CC#CC + [C]#N | 98.4 |
| C-H | CC#CC=C[C]=CCC#N + hydrogen atom ([H]) | 98.7 |
| C-H | CC#C[C]=CC=CCC#N + hydrogen atom ([H]) | 102.1 |
| C-H | CC#CC=[C]C=CCC#N + hydrogen atom ([H]) | 105.2 |
| C-H | CC#CC=CC=[C]CC#N + hydrogen atom ([H]) | 110.9 |
| C-C | [CH]=CC#CC + [CH]=CCC#N | 120.9 |
| C-C | methyl radical ([CH3]) + [C]#CC=CC=CCC#N | 122.0 |
| C-C | [C]#CC + [CH]=CC=CCC#N | 140.0 |

**NS(=O)(=O)C(C=Cc1nccnn1)C1CCN1**

| bond | radicals formed | enthalpy of homolysis (kcal/mol) |
| --- | --- | --- |
| C-S | N[S](=O)=O + [CH](C=Cc1nccnn1)C1CCN1 | 56.8 |
| C-C | NS(=O)(=O)[CH]C=Cc1nccnn1 + [CH]1CCN1 | 72.4 |
| N-S | amino radical ([NH2]) + O=[S](=O)C(C=Cc1nccnn1)C1CCN1 | 77.2 |
| C-H | NS(=O)(=O)[C](C=Cc1nccnn1)C1CCN1 + hydrogen atom ([H]) | 83.5 |
| C-H | NS(=O)(=O)C(C=Cc1nccnn1)[C]1CCN1 + hydrogen atom ([H]) | 92.4 |
| C-H | NS(=O)(=O)C(C=Cc1nccnn1)C1C[CH]N1 + hydrogen atom ([H]) | 94.6 |
| N-H | NS(=O)(=O)C(C=Cc1nccnn1)C1CC[N]1 + hydrogen atom ([H]) | 95.6 |
| C-H | NS(=O)(=O)C(C=Cc1nccnn1)C1[CH]CN1 + hydrogen atom ([H]) | 102.3 |
| C-C | NS(=O)(=O)[CH]C1CCN1 + [CH]=Cc1nccnn1 | 103.8 |
| C-H | NS(=O)(=O)C(C=Cc1n[c]cnn1)C1CCN1 + hydrogen atom ([H]) | 104.8 |
| N-H | [NH]S(=O)(=O)C(C=Cc1nccnn1)C1CCN1 + hydrogen atom ([H]) | 106.6 |
| C-H | NS(=O)(=O)C(C=[C]c1nccnn1)C1CCN1 + hydrogen atom ([H]) | 107.6 |
| C-H | NS(=O)(=O)C(C=Cc1nc[c]nn1)C1CCN1 + hydrogen atom ([H]) | 109.5 |
| C-H | NS(=O)(=O)C([C]=Cc1nccnn1)C1CCN1 + hydrogen atom ([H]) | 112.1 |
| C-C | [CH]=CC(C1CCN1)S(N)(=O)=O + [c]1nccnn1 | 118.2 |

**COCNS(=O)(=O)Cc1ccccc1**

| bond | radicals formed | enthalpy of homolysis (kcal/mol) |
| --- | --- | --- |
| C-S | COCN[S](=O)=O + benzyl radical ([CH2]c1ccccc1) | 64.7 |
| N-S | COC[NH] + O=[S](=O)Cc1ccccc1 | 76.9 |
| C-O | methyl radical ([CH3]) + [O]CNS(=O)(=O)Cc1ccccc1 | 84.2 |
| C-O | methoxy radical (C[O]) + [CH2]NS(=O)(=O)Cc1ccccc1 | 86.7 |
| C-N | [CH2]OC + [NH]S(=O)(=O)Cc1ccccc1 | 90.9 |
| C-H | COCNS(=O)(=O)[CH]c1ccccc1 + hydrogen atom ([H]) | 93.2 |
| C-H | CO[CH]NS(=O)(=O)Cc1ccccc1 + hydrogen atom ([H]) | 95.9 |
| C-H | [CH2]OCNS(=O)(=O)Cc1ccccc1 + hydrogen atom ([H]) | 97.2 |
| N-H | COC[N]S(=O)(=O)Cc1ccccc1 + hydrogen atom ([H]) | 104.1 |
| C-C | [CH2]S(=O)(=O)NCOC + phenyl radical ([c]1ccccc1) | 106.9 |
| C-H | COCNS(=O)(=O)Cc1c[c]ccc1 + hydrogen atom ([H]) | 112.9 |
| C-H | COCNS(=O)(=O)Cc1cc[c]cc1 + hydrogen atom ([H]) | 112.9 |
| C-H | COCNS(=O)(=O)Cc1[c]cccc1 + hydrogen atom ([H]) | 113.2 |

**COC1CCN(N)C1**

| bond | radicals formed | enthalpy of homolysis (kcal/mol) |
| --- | --- | --- |
| N-N | COC1CC[N]C1 + amino radical ([NH2]) | 61.3 |
| C-O | methyl radical ([CH3]) + NN1CCC([O])C1 | 80.4 |
| N-H | COC1CCN([NH])C1 + hydrogen atom ([H]) | 81.0 |
| C-O | methoxy radical (C[O]) + NN1C[CH]CC1 | 84.7 |
| C-H | COC1[CH]N(N)CC1 + hydrogen atom ([H]) | 90.2 |
| C-H | COC1C[CH]N(N)C1 + hydrogen atom ([H]) | 92.0 |
| C-H | CO[C]1CCN(N)C1 + hydrogen atom ([H]) | 94.8 |
| C-H | [CH2]OC1CCN(N)C1 + hydrogen atom ([H]) | 95.9 |
| C-H | COC1[CH]CN(N)C1 + hydrogen atom ([H]) | 99.3 |

**O=c1cc(F)cc[nH]1**

| bond | radicals formed | enthalpy of homolysis (kcal/mol) |
| --- | --- | --- |
| N-H | O=C1C=C(F)C=C[N]1 + hydrogen atom ([H]) | 98.0 |
| C-H | O=c1cc(F)c[c][nH]1 + hydrogen atom ([H]) | 114.0 |
| C-H | O=c1[c]c(F)cc[nH]1 + hydrogen atom ([H]) | 118.9 |
| C-H | O=c1cc(F)[c]c[nH]1 + hydrogen atom ([H]) | 119.2 |
| C-F | O=c1c[c]cc[nH]1 + fluorine atom ([F]) | 125.5 |